A molecule relaxed and distorted, calculated positions (Å). Atoms in the order of the SMILES, hydrogens last

# C[S@](=O)[C@@H](O)/C=C/CC#N

29.7 kJ/mol higher:
atom x y z
C1 2.178 1.384 1.149
S2 0.876 0.481 1.995
O3 1.482 -0.365 3.069
C4 0.604 -0.840 0.707
O5 -0.043 -1.877 1.347
C6 -0.241 -0.297 -0.443
C7 -1.444 -0.685 -0.670
C8 -2.354 -0.152 -1.824
C9 -1.688 0.934 -2.557
N10 -1.081 1.697 -3.168
H11 3.009 0.673 0.973
H12 2.463 2.132 1.833
H13 1.781 1.757 0.215
H14 1.573 -1.090 0.358
H15 0.439 -2.001 2.161
H16 0.252 0.416 -1.098
H17 -1.890 -1.423 -0.043
H18 -2.578 -0.991 -2.463
H19 -3.223 0.242 -1.400

Relaxed:
atom x y z
C1 2.163 1.351 1.146
S2 0.853 0.457 1.982
O3 1.486 -0.339 3.070
C4 0.596 -0.828 0.671
O5 -0.038 -1.880 1.325
C6 -0.218 -0.301 -0.453
C7 -1.472 -0.681 -0.682
C8 -2.332 -0.155 -1.797
C9 -1.672 0.886 -2.583
N10 -1.115 1.708 -3.175
H11 2.984 0.665 0.943
H12 2.492 2.138 1.821
H13 1.773 1.791 0.230
H14 1.607 -1.101 0.345
H15 0.438 -2.004 2.159
H16 0.260 0.432 -1.094
H17 -1.927 -1.427 -0.044
H18 -2.618 -0.966 -2.469
H19 -3.258 0.256 -1.393